# Heats of reaction, computed (isolated molecules, 298.15 K, ±0.6 kcal/mol)

| reaction | type | heat of reaction (kcal/mol) | Gibbs energy of reaction (kcal/mol) | log10 K |
| --- | --- | --- | --- | --- |
| COCCC(O)(O)C[SiH3] = COCCC(=O)C[SiH3] + water (O) | reverse of the hydration of the carbonyl group | 6.4 | -5.8 | 4.3 |
| CN=C(C[SiH3])CCOC + water (O) = COCCC(=O)C[SiH3] + methylamine (CN) | reverse of the imine formation with methylamine | -0.4 | -1.6 | 1.1 |
| CC[SiH3] + COCCC=O = COCCC(=O)C[SiH3] + methane (C) | reverse of the exchange of groups with methane | -12.6 | -9.9 | 7.2 |
| COCCC(O)(C#N)C[SiH3] = COCCC(=O)C[SiH3] + hydrogen cyanide (C#N) | reverse of the addition of hydrogen cyanide to the carbonyl group | 11.6 | -0.1 | 0.1 |
| CCC(=O)C[SiH3] + dimethyl ether (COC) = COCCC(=O)C[SiH3] + methane (C) | reverse of the exchange of groups with methane | -5.8 | -3.4 | 2.5 |
| COCCC(=O)C([SiH3])Cl + hydrogen chloride (Cl) = COCCC(=O)C[SiH3] + chlorine (ClCl) | reverse of the chlorination of a saturated carbon | 25.0 | 24.3 | -17.8 |
| COC(Cl)CC(=O)C[SiH3] + hydrogen chloride (Cl) = COCCC(=O)C[SiH3] + chlorine (ClCl) | reverse of the chlorination of a saturated carbon | 34.1 | 33.6 | -24.6 |
| COCCC(O)C[SiH3] = COCCC(=O)C[SiH3] + hydrogen ([H][H]) | reverse of the hydrogenation of the C=O bond | 14.0 | 5.0 | -3.7 |
| CCC(C)(Cl)CN + hydrogen chloride (Cl) = CCC(C)CN + chlorine (ClCl) | reverse of the chlorination of a saturated carbon | 34.8 | 33.5 | -24.6 |
| CCC(C)C(N)Cl + hydrogen chloride (Cl) = CCC(C)CN + chlorine (ClCl) | reverse of the chlorination of a saturated carbon | 36.4 | 35.5 | -26.0 |
| CCC(C)C + methylamine (CN) = CCC(C)CN + methane (C) | reverse of the exchange of groups with methane | -4.2 | -2.4 | 1.8 |